**Computed effects of one substituent (gas phase, 298.15 K, ±0.5 kcal/mol)**

Bond dissociation enthalpy

substituent: molecule | product | bond dissociation enthalpy (kcal/mol)
fluoro: CC(CF)OC(=O)Cc1cccs1 | CC(CF)OC(=O)[CH]c1cccs1 + [H] | 80.4
hydroxymethyl: CC(CCO)OC(=O)Cc1cccs1 | CC(CCO)OC(=O)[CH]c1cccs1 + [H] | 80.1
ethynyl: C#CCC(C)OC(=O)Cc1cccs1 | C#CCC(C)OC(=O)[CH]c1cccs1 + [H] | 80.6
H: CC(C)OC(=O)Cc1cccs1 | CC(C)OC(=O)[CH]c1cccs1 + [H] | 80.4
2-hydroxyethyl: CC(CCCO)OC(=O)Cc1cccs1 | CC(CCCO)OC(=O)[CH]c1cccs1 + [H] | 81.0
silyl: CC(C[SiH3])OC(=O)Cc1cccs1 | CC(C[SiH3])OC(=O)[CH]c1cccs1 + [H] | 80.9

bromo: CCCC(Br)CO | CCCC(Br)C[O] + [H] | 106.2
amino: CCCC(N)CO | CCCC(N)C[O] + [H] | 106.6
2-oxopropyl: CCCC(CO)CC(C)=O | CCCC(C[O])CC(C)=O + [H] | 104.9
H: CCCCCO | CCCCC[O] + [H] | 104.4
4-aminophenyl: CCCC(CO)c1ccc(N)cc1 | CCCC(C[O])c1ccc(N)cc1 + [H] | 105.5
methylthio: CCCC(CO)SC | CCCC(C[O])SC + [H] | 106.7
isopropenyl: C=C(C)C(CO)CCC | C=C(C)C(C[O])CCC + [H] | 105.8
aminomethyl: CCCC(CN)CO | CCCC(CN)C[O] + [H] | 106.5

Deprotonation enthalpy

substituent: molecule | product | deprotonation enthalpy (kcal/mol)
methoxy: COC(=O)C[N+](=O)[O-] | COC(=O)[CH-][N+](=O)[O-] | 336.8
2-oxopropyl: CC(=O)CC(=O)C[N+](=O)[O-] | CC(=O)CC(=O)[CH-][N+](=O)[O-] | 325.6
dimethylamino: CN(C)C(=O)C[N+](=O)[O-] | CN(C)C(=O)[CH-][N+](=O)[O-] | 340.3
H: O=CC[N+](=O)[O-] | O=C[CH-][N+](=O)[O-] | 326.6
ethynyl: C#CC(=O)C[N+](=O)[O-] | C#CC(=O)[CH-][N+](=O)[O-] | 326.7
phenoxy: O=C(C[N+](=O)[O-])Oc1ccccc1 | O=C([CH-][N+](=O)[O-])Oc1ccccc1 | 330.7
propargyl: C#CCC(=O)C[N+](=O)[O-] | C#CCC(=O)[CH-][N+](=O)[O-] | 327.5
benzyl: O=C(Cc1ccccc1)C[N+](=O)[O-] | O=C([CH-][N+](=O)[O-])Cc1ccccc1 | 328.6
difluoromethyl: O=C(C[N+](=O)[O-])C(F)F | O=C([CH-][N+](=O)[O-])C(F)F | 321.3
chloro: O=C(Cl)C[N+](=O)[O-] | O=C(Cl)[CH-][N+](=O)[O-] | 319.6
cyanomethyl: N#CCC(=O)C[N+](=O)[O-] | N#CCC(=O)[CH-][N+](=O)[O-] | 317.9